**Heats of reaction, computed (gas phase, 298.15 K, ±2 to 5 kJ/mol)**

| reaction | type | heat of reaction (kJ/mol) | ΔG (kJ/mol) |
| --- | --- | --- | --- |
| C#CC(O)C(C=CCC)c1cc(C(F)(F)F)ccc1CC + ClCl (chlorine) -> C#CC(O)C(C=CCC)c1cc(C(F)(F)F)ccc1C(C)Cl + Cl (hydrogen chloride) | chlorination of a saturated carbon | -122.6 | -119.5 |
| C#CC(O)C(C=CCC)c1cc(C(F)(F)F)ccc1CC + C (methane) -> C#CC(O)C(C=CC)c1cc(C(F)(F)F)ccc1CC + CC (ethane) | exchange of groups with methane | 10.3 | 5.2 |
| C#CC(O)C(C=CCC)c1cc(C(F)(F)F)ccc1CC + C (methane) -> C#CC(O)C(C=CCC)c1cc(C)ccc1CC + FC(F)F (fluoroform) | exchange of groups with methane | 24.9 | 12.8 |
| C#CC(O)C(C=CCC)c1cc(C(F)(F)F)ccc1CC + ClCl (chlorine) -> C#CC(O)C(C=CCC)c1cc(C(F)(F)F)c(Cl)cc1CC + Cl (hydrogen chloride) | chlorination of the aromatic ring | -112.4 | -109.2 |
| C#CC(O)C(C=CCC)c1cc(C(F)(F)F)ccc1CC + Br (hydrogen bromide) -> C#CC(O)C(c1cc(C(F)(F)F)ccc1CC)C(Br)CCC | addition of hydrogen bromide to the C=C bond | -68.8 | -21.1 |
| C#CC(O)C(C=CCC)c1cc(C(F)(F)F)ccc1CC + O (water) -> C#CC(O)C(c1cc(C(F)(F)F)ccc1CC)C(O)CCC | addition of water to the C=C bond | -40.8 | 8.8 |
| C#CC(O)C(C=CCC)c1cc(C(F)(F)F)ccc1CC + ClCl (chlorine) -> C#CC(O)C(C=CCC)c1c(CC)ccc(C(F)(F)F)c1Cl + Cl (hydrogen chloride) | chlorination of the aromatic ring | -96.7 | -92.5 |
| C#CC(O)C(C=CCC)c1cc(C(F)(F)F)ccc1CC + Cl (hydrogen chloride) -> C#CC(O)C(CC(Cl)CC)c1cc(C(F)(F)F)ccc1CC | addition of hydrogen chloride to the C=C bond | -60.8 | -14.4 |
| C#CC(O)C(F)n1nnnc1OCCN + ClCl (chlorine) -> C#CC(O)C(F)n1nnnc1OC(Cl)CN + Cl (hydrogen chloride) | chlorination of a saturated carbon | -104.3 | -105.9 |
| C#CC(O)C(F)n1nnnc1OCCN + C (methane) -> C#CC (propyne) + NCCOc1nnnn1C(F)CO | exchange of groups with methane | 13.7 | 2.6 |
| C#CC(O)C(F)n1nnnc1OCCN + ClCl (chlorine) -> C#CC(O)C(F)(Cl)n1nnnc1OCCN + Cl (hydrogen chloride) | chlorination of a saturated carbon | -91.4 | -87.0 |
| C#CC(O)C(F)n1nnnc1OCCN -> C#CC(=O)C(F)n1nnnc1OCCN + [H][H] (hydrogen) | loss of hydrogen from the alcohol | 105.6 | 62.2 |
| C#CC(O)C(F)n1nnnc1OCCN + [H][H] (hydrogen) -> C=CC(O)C(F)n1nnnc1OCCN | hydrogenation of the C#C bond to C=C | -174.0 | -137.1 |
| C#CC(O)C(F)n1nnnc1OCCN + C (methane) -> C#CCO (hydroxymethylacetylene) + CC(F)n1nnnc1OCCN | exchange of groups with methane | 27.1 | 9.7 |
| C#CC(O)C(F)n1nnnc1OCCN -> C#CC=C(F)n1nnnc1OCCN + O (water) | loss of water | 58.8 | 4.5 |
| C#CC(O)C1CCCS1 + C (methane) -> C#C (acetylene) + CC(O)C1CCCS1 | exchange of groups with methane | 13.5 | 14.8 |
| C#CC(O)C1CCCS1 -> C#CC=C1CCCS1 + O (water) | loss of water | 9.7 | -38.3 |
| C#CC(O)C1CCCS1 + [H][H] (hydrogen) -> C=CC(O)C1CCCS1 | hydrogenation of the C#C bond to C=C | -179.1 | -140.9 |
| C#CC(O)C1CCCS1 + ClCl (chlorine) -> C#CC(O)C1CC(Cl)CS1 + Cl (hydrogen chloride) | chlorination of a saturated carbon | -121.3 | -118.6 |
| C#CC(O)C1CCCS1 + C (methane) -> C#CCO (hydroxymethylacetylene) + CC1CCCS1 | exchange of groups with methane | 33.5 | 22.6 |
| C#CC(O)C1CCCS1 + OO (hydrogen peroxide) -> C#CC(O)C1CCCS1=O + O (water) | oxidation of the sulfur atom with hydrogen peroxide | -219.8 | -211.4 |
| C#CC(O)C1CCCS1 -> C#CC(=O)C1CCCS1 + [H][H] (hydrogen) | loss of hydrogen from the alcohol | 72.1 | 34.5 |
| C#CC(O)C1CCCS1 + ClCl (chlorine) -> C#CC(O)C1SCCC1Cl + Cl (hydrogen chloride) | chlorination of a saturated carbon | -126.8 | -124.3 |
| C#CC(O)CC(=O)Nc1ccc(C(F)(F)Cl)c(Cl)c1 + O[N+](=O)[O-] (nitric acid) -> C#CC(O)CC(=O)Nc1cc(Cl)c(C(F)(F)Cl)cc1[N+](=O)[O-] + O (water) | nitration of the aromatic ring with nitric acid | -115.6 | -106.1 |
| C#CC(O)CC(=O)Nc1ccc(C(F)(F)Cl)c(Cl)c1 + ClCl (chlorine) -> C#CC(O)CC(=O)Nc1cc(Cl)c(C(F)(F)Cl)c(Cl)c1 + Cl (hydrogen chloride) | chlorination of the aromatic ring | -89.2 | -85.7 |
| C#CC(O)CC(=O)Nc1ccc(C(F)(F)Cl)c(Cl)c1 + O (water) -> C#CC(O)CC(=O)Nc1ccc(C(O)(F)F)c(Cl)c1 + Cl (hydrogen chloride) | exchange of chlorine for hydroxyl | -38.8 | -36.0 |
| C#CC(O)CC(=O)Nc1ccc(C(F)(F)Cl)c(Cl)c1 -> C#CC=CC(=O)Nc1ccc(C(F)(F)Cl)c(Cl)c1 + O (water) | loss of water | 28.8 | -20.8 |
| C#CC(O)CC(=O)Nc1ccc(C(F)(F)Cl)c(Cl)c1 + C (methane) -> C#CCO (hydroxymethylacetylene) + CCC(=O)Nc1ccc(C(F)(F)Cl)c(Cl)c1 | exchange of groups with methane | 32.8 | 17.5 |
| C#CC(O)CC(=O)Nc1ccc(C(F)(F)Cl)c(Cl)c1 + ClCl (chlorine) -> C#CC(O)CC(=O)Nc1cc(Cl)c(C(F)(F)Cl)cc1Cl + Cl (hydrogen chloride) | chlorination of the aromatic ring | -119.3 | -114.8 |
| C#CC(O)CC(=O)Nc1ccc(C(F)(F)Cl)c(Cl)c1 + O (water) -> C#CC(O)CC(=O)O + Nc1ccc(C(F)(F)Cl)c(Cl)c1 | hydrolysis of the C(=O)-N bond | 6.5 | -3.3 |
| C#CC(O)CC(=O)Nc1ccc(C(F)(F)Cl)c(Cl)c1 + O[N+](=O)[O-] (nitric acid) -> C#CC(O)CC(=O)Nc1ccc(C(F)(F)Cl)c(Cl)c1[N+](=O)[O-] + O (water) | nitration of the aromatic ring with nitric acid | -94.8 | -86.7 |
| C#CC(OC)c1csc(C(=O)Nc2ccc(Cl)cn2)n1 + ClCl (chlorine) -> C#CC(OC)c1csc(C(=O)Nc2ncc(Cl)cc2Cl)n1 + Cl (hydrogen chloride) | chlorination of the aromatic ring | -85.7 | -82.0 |
| C#CC(OC)c1csc(C(=O)Nc2ccc(Cl)cn2)n1 + [H][H] (hydrogen) -> C=CC(OC)c1csc(C(=O)Nc2ccc(Cl)cn2)n1 | hydrogenation of the C#C bond to C=C | -183.4 | -146.6 |
| C#CC(OC)c1csc(C(=O)Nc2ccc(Cl)cn2)n1 + O (water) -> C#CC(OC)c1csc(C(=O)O)n1 + Nc1ccc(Cl)cn1 | hydrolysis of the C(=O)-N bond | 26.2 | 16.4 |
| C#CC(OC)c1csc(C(=O)Nc2ccc(Cl)cn2)n1 + C (methane) -> C#CCOC (methoxymethylacetylene) + Cc1csc(C(=O)Nc2ccc(Cl)cn2)n1 | exchange of groups with methane | 12.9 | 0.1 |
| C#CC(OC)c1csc(C(=O)Nc2ccc(Cl)cn2)n1 + ClCl (chlorine) -> C#CC(OCCl)c1csc(C(=O)Nc2ccc(Cl)cn2)n1 + Cl (hydrogen chloride) | chlorination of a saturated carbon | -127.7 | -122.4 |
| C#CC(OC)c1csc(C(=O)Nc2ccc(Cl)cn2)n1 + ClCl (chlorine) -> C#CC(OC)c1csc(C(=O)Nc2ccc(Cl)c(Cl)n2)n1 + Cl (hydrogen chloride) | chlorination of the aromatic ring | -119.7 | -116.0 |
| C#CC(OC)c1csc(C(=O)Nc2ccc(Cl)cn2)n1 + O[N+](=O)[O-] (nitric acid) -> C#CC(OC)c1csc(C(=O)Nc2cc([N+](=O)[O-])c(Cl)cn2)n1 + O (water) | nitration of the aromatic ring with nitric acid | -89.6 | -82.7 |
| C#CC(OC)c1csc(C(=O)Nc2ccc(Cl)cn2)n1 + O[N+](=O)[O-] (nitric acid) -> C#CC(OC)c1csc(C(=O)Nc2ncc(Cl)cc2[N+](=O)[O-])n1 + O (water) | nitration of the aromatic ring with nitric acid | -85.3 | -76.2 |
| C#CC(Oc1cccnn1)c1cc(Cl)cc(C#CC(N)=O)c1N + ClCl (chlorine) -> C#CC(Oc1ccc(Cl)nn1)c1cc(Cl)cc(C#CC(N)=O)c1N + Cl (hydrogen chloride) | chlorination of the aromatic ring | -118.1 | -115.4 |
| C#CC(Oc1cccnn1)c1cc(Cl)cc(C#CC(N)=O)c1N + [H][H] (hydrogen) -> C=CC(Oc1cccnn1)c1cc(Cl)cc(C#CC(N)=O)c1N | hydrogenation of the C#C bond to C=C | -181.7 | -141.9 |
| C#CC(Oc1cccnn1)c1cc(Cl)cc(C#CC(N)=O)c1N + O[N+](=O)[O-] (nitric acid) -> C#CC(Oc1cc([N+](=O)[O-])cnn1)c1cc(Cl)cc(C#CC(N)=O)c1N + O (water) | nitration of the aromatic ring with nitric acid | -102.7 | -95.9 |
| C#CC(Oc1cccnn1)c1cc(Cl)cc(C#CC(N)=O)c1N + O (water) -> C#CC(Oc1cccnn1)c1cc(Cl)cc(C#CC(=O)O)c1N + N (ammonia) | hydrolysis of the C(=O)-N bond | 12.5 | 15.4 |
| C#CC(Oc1cccnn1)c1cc(Cl)cc(C#CC(N)=O)c1N + ClCl (chlorine) -> C#CC(Oc1nnccc1Cl)c1cc(Cl)cc(C#CC(N)=O)c1N + Cl (hydrogen chloride) | chlorination of the aromatic ring | -111.1 | -107.5 |
| C#CC(Oc1cccnn1)c1cc(Cl)cc(C#CC(N)=O)c1N + C (methane) -> C#CC(Oc1cccnn1)c1cc(Cl)cc(C#CC)c1N + NC=O (formamide) | exchange of groups with methane | 25.1 | 12.2 |
| C#CC(Oc1cccnn1)c1cc(Cl)cc(C#CC(N)=O)c1N + [H][H] (hydrogen) -> C#CC(Oc1cccnn1)c1cc(Cl)cc(C=CC(N)=O)c1N | hydrogenation of the C#C bond to C=C | -173.9 | -137.1 |
| C#CC(Oc1cccnn1)c1cc(Cl)cc(C#CC(N)=O)c1N + C (methane) -> C#C (acetylene) + CC(Oc1cccnn1)c1cc(Cl)cc(C#CC(N)=O)c1N | exchange of groups with methane | 5.6 | 4.5 |
| C#CC(c1cnccn1)N(c1nccnc1C(F)F)C(C)(C)C + [H][H] (hydrogen) -> C=CC(c1cnccn1)N(c1nccnc1C(F)F)C(C)(C)C | hydrogenation of the C#C bond to C=C | -179.4 | -140.3 |
| C#CC(c1cnccn1)N(c1nccnc1C(F)F)C(C)(C)C + ClCl (chlorine) -> C#CC(c1cnccn1)N(c1ncc(Cl)nc1C(F)F)C(C)(C)C + Cl (hydrogen chloride) | chlorination of the aromatic ring | -123.3 | -120.2 |
| C#CC(c1cnccn1)N(c1nccnc1C(F)F)C(C)(C)C + ClCl (chlorine) -> C#CC(c1cncc(Cl)n1)N(c1nccnc1C(F)F)C(C)(C)C + Cl (hydrogen chloride) | chlorination of the aromatic ring | -125.1 | -120.6 |
| C#CC(c1cnccn1)N(c1nccnc1C(F)F)C(C)(C)C + C (methane) -> C#CC (propyne) + CC(C)(C)N(Cc1cnccn1)c1nccnc1C(F)F | exchange of groups with methane | -9.3 | -17.1 |
| C#CC(c1cnccn1)N(c1nccnc1C(F)F)C(C)(C)C + ClCl (chlorine) -> C#CC(c1cnccn1)N(c1nccnc1C(F)F)C(C)(C)CCl + Cl (hydrogen chloride) | chlorination of a saturated carbon | -113.1 | -109.8 |
| C#CC(c1cnccn1)N(c1nccnc1C(F)F)C(C)(C)C + O[N+](=O)[O-] (nitric acid) -> C#CC(c1cnccn1)N(c1ncc([N+](=O)[O-])nc1C(F)F)C(C)(C)C + O (water) | nitration of the aromatic ring with nitric acid | -104.8 | -97.4 |
| C#CC(c1cnccn1)N(c1nccnc1C(F)F)C(C)(C)C + ClCl (chlorine) -> C#CC(c1cnccn1)N(c1nccnc1C(F)(F)Cl)C(C)(C)C + Cl (hydrogen chloride) | chlorination of a saturated carbon | -109.2 | -103.1 |
| C#CC(c1cnccn1)N(c1nccnc1C(F)F)C(C)(C)C + O[N+](=O)[O-] (nitric acid) -> C#CC(c1cnccn1)N(c1nc([N+](=O)[O-])cnc1C(F)F)C(C)(C)C + O (water) | nitration of the aromatic ring with nitric acid | -111.0 | -105.5 |
| C#CC1(Br)CON(C(C)=O)C1 + C (methane) -> C#CC1(Br)CON(C=O)C1 + CC (ethane) | exchange of groups with methane | 41.9 | 38.1 |
| C#CC1(Br)CON(C(C)=O)C1 + [H][H] (hydrogen) -> C=CC1(Br)CON(C(C)=O)C1 | hydrogenation of the C#C bond to C=C | -180.6 | -142.1 |
| C#CC1(Br)CON(C(C)=O)C1 + N (ammonia) -> C#CC1(N)CON(C(C)=O)C1 + Br (hydrogen bromide) | exchange of bromine for amino | 2.5 | 5.2 |
| C#CC1(Br)CON(C(C)=O)C1 -> C#CC1=CON(C(C)=O)C1 + Br (hydrogen bromide) | loss of hydrogen bromide | 33.5 | -13.2 |
| C#CC1(Br)CON(C(C)=O)C1 + ClCl (chlorine) -> C#CC1(Br)CON(C(C)=O)C1Cl + Cl (hydrogen chloride) | chlorination of a saturated carbon | -117.1 | -114.3 |
| C#CC1(Br)CON(C(C)=O)C1 + Cl (hydrogen chloride) -> C#CC1(Cl)CON(C(C)=O)C1 + Br (hydrogen bromide) | exchange of bromine for chlorine | 9.2 | 8.7 |
| C#CC1(Br)CON(C(C)=O)C1 + ClCl (chlorine) -> C#CC1(Br)CN(C(C)=O)OC1Cl + Cl (hydrogen chloride) | chlorination of a saturated carbon | -122.5 | -119.1 |